Geometry and vibrations of Cc1ncnc(C(=O)N[C@@H]2NCC[C@@H](Br)N2CO)c1N, C11H17BrN6O2 (computed, gas phase, Å, at the energy minimum):

Vibrational wavenumbers, cm⁻¹: 22, 26, 34, 65, 82, 95, 106, 134, 151, 187, 188, 211, 217, 256, 271, 295, 302, 333, 340, 373, 388, 405, 426, 475, 487, 503, 512, 516, 538, 576, 589, 637, 644, 664, 677, 680, 742, 774, 804, 828, 856, 896, 921, 933, 945, 995, 1003, 1019, 1050, 1057, 1063, 1102, 1111, 1123, 1145, 1168, 1184, 1194, 1204, 1233, 1243, 1273, 1275, 1280, 1310, 1324, 1332, 1358, 1386, 1391, 1410, 1416, 1425, 1428, 1450, 1467, 1484, 1488, 1490, 1493, 1494, 1515, 1524, 1557, 1586, 1613, 1646, 1722, 2982, 3000, 3010, 3027, 3053, 3088, 3106, 3132, 3138, 3163, 3197, 3204, 3532, 3533, 3572, 3701, 3785
Zero-point energy: 792 kJ/mol
Entropy at 298.15 K (vibrations below 60 cm^-1 counted as 60): 597.8 J/(mol K)
Rotational constants (GHz): 0.650, 0.119, 0.112

37
Cc1ncnc(C(=O)N[C@@H]2NCC[C@@H](Br)N2CO)c1N
C -3.749 1.261 2.173
H -1.627 -0.118 -1.538
N 3.236 -3.303 -0.870
H 5.677 -1.485 -1.626
H 5.339 -3.132 -2.180
O -3.323 0.873 -1.953
N -0.222 -0.182 0.595
C 2.919 -0.947 -1.173
N 1.324 -2.252 0.051
H -1.504 1.653 -1.377
H 1.745 -4.257 0.195
C -2.146 0.779 -1.216
H -4.375 1.186 0.080
H 2.846 1.051 -1.444
H -0.748 1.784 0.817
H -2.612 1.255 3.999
H 4.308 0.304 -1.984
N -2.413 0.654 0.232
H -2.157 2.527 2.852
C -1.182 0.794 1.015
Br -3.290 3.449 0.267
O 1.161 1.246 -0.513
H -4.515 1.974 2.464
C 2.080 -3.305 -0.190
C 1.740 -1.069 -0.433
H -0.599 0.636 2.920
H -4.115 0.249 2.361
H -0.364 -1.150 0.845
H 4.785 -1.734 -3.126
C 4.941 -2.125 -2.119
N -1.471 0.551 2.412
C -2.465 1.479 2.944
H -3.596 1.796 -1.948
C 0.879 0.113 -0.130
C -3.503 1.368 0.690
C 3.656 -2.146 -1.356
N 3.339 0.221 -1.739